# Conformers, calculated (isolated molecules, atoms numbered as in the SMILES, hydrogens last, from a machine-learned potential, ±0.4 kJ/mol)

## CC(=O)C[C@@H](O)C(=O)O

conformer  shape                                                                                                                                                        energy above the lowest (kJ/mol)
1          C1-C2-C4-C5 -159°; C2-C4-C5-O6 159°; C4-C5-O6-H16 124°; C4-C5-C7-O8 -118°; C5-C7-O9-H17 -2°; hydrogen bond O6-H···O8 1.97 Å; hydrogen bond O9-H···O3 1.74 Å  0.0
2          C1-C2-C4-C5 -153°; C2-C4-C5-O6 -62°; C4-C5-O6-H16 47°; C4-C5-C7-O8 34°; C5-C7-O9-H17 6°; hydrogen bond O6-H···O3 1.94 Å; hydrogen bond O9-H···O6 1.99 Å      0.7
3          C1-C2-C4-C5 171°; C2-C4-C5-O6 62°; C4-C5-O6-H16 -64°; C4-C5-C7-O8 50°; C5-C7-O9-H17 2°; hydrogen bond O6-H···O3 2.05 Å; hydrogen bond O9-H···O6 1.89 Å       0.9
4          C1-C2-C4-C5 -176°; C2-C4-C5-O6 -64°; C4-C5-O6-H16 68°; C4-C5-C7-O8 39°; C5-C7-O9-H17 -179°; hydrogen bond O6-H···O3 2.17 Å                                   7.5
5          C1-C2-C4-C5 38°; C2-C4-C5-O6 54°; C4-C5-O6-H16 115°; C4-C5-C7-O8 -116°; C5-C7-O9-H17 -179°; hydrogen bond O6-H···O8 2.07 Å                                   12.9

17
CC(=O)C[C@@H](O)C(=O)O conformer 1, 0.0 kJ/mol
C 1.826 -1.315 -1.373
C 1.117 -0.270 -0.564
O 1.684 0.752 -0.215
C -0.323 -0.542 -0.214
C -1.158 0.685 0.162
O -2.513 0.369 -0.005
C -0.936 1.147 1.602
O -1.847 1.142 2.391
O 0.282 1.552 1.926
H 1.659 -2.301 -0.940
H 2.887 -1.095 -1.424
H 1.404 -1.331 -2.378
H -0.343 -1.284 0.591
H -0.809 -1.016 -1.067
H -0.883 1.515 -0.498
H -2.923 0.539 0.856
H 0.875 1.452 1.151

17
CC(=O)C[C@@H](O)C(=O)O conformer 2, 0.7 kJ/mol
C -1.636 -1.108 1.523
C -0.825 -0.041 0.857
O -0.267 0.838 1.489
C -0.718 -0.090 -0.652
C 0.569 0.546 -1.151
O 0.678 1.922 -0.840
C 1.779 -0.234 -0.627
O 1.770 -1.424 -0.465
O 2.857 0.519 -0.402
H -2.595 -1.225 1.020
H -1.100 -2.054 1.423
H -1.780 -0.875 2.573
H -0.778 -1.121 -0.994
H -1.574 0.450 -1.064
H 0.607 0.472 -2.239
H 0.429 1.988 0.095
H 2.583 1.438 -0.546

17
CC(=O)C[C@@H](O)C(=O)O conformer 3, 0.9 kJ/mol
C 2.510 -0.012 -1.103
C 1.287 -0.534 -0.407
O 1.224 -1.674 0.015
C 0.133 0.427 -0.241
C -1.112 -0.269 0.278
O -0.911 -0.835 1.559
C -2.269 0.716 0.369
O -2.571 1.431 -0.546
O -2.923 0.715 1.532
H 3.298 -0.757 -1.085
H 2.260 0.240 -2.134
H 2.847 0.906 -0.622
H -0.083 0.920 -1.190
H 0.443 1.211 0.456
H -1.415 -1.041 -0.434
H -0.236 -1.515 1.446
H -2.481 0.072 2.108

17
CC(=O)C[C@@H](O)C(=O)O conformer 4, 7.5 kJ/mol
C 1.571 0.845 -1.841
C 0.422 0.332 -1.023
O -0.395 -0.446 -1.475
C 0.315 0.825 0.402
C -0.832 0.155 1.146
O -2.086 0.470 0.605
C -0.556 -1.340 1.250
O 0.543 -1.791 1.451
O -1.655 -2.094 1.138
H 1.514 0.452 -2.850
H 1.555 1.935 -1.862
H 2.510 0.545 -1.377
H 0.154 1.904 0.388
H 1.262 0.640 0.910
H -0.843 0.521 2.174
H -2.119 0.057 -0.265
H -1.359 -3.009 1.230

## c1ccc(OC[SiH2]c2ccco2)cc1

conformer  shape                                                                       energy above the lowest (kJ/mol)
1          C3-C4-O5-C6 0°; C4-O5-C6-Si7 180°; O5-C6-Si7-C8 179°; C6-Si7-C8-C9 117°     0.0
2          C3-C4-O5-C6 3°; C4-O5-C6-Si7 177°; O5-C6-Si7-C8 -59°; C6-Si7-C8-C9 14°      0.1
3          C3-C4-O5-C6 -1°; C4-O5-C6-Si7 -179°; O5-C6-Si7-C8 -60°; C6-Si7-C8-C9 13°    0.1
4          C3-C4-O5-C6 -1°; C4-O5-C6-Si7 -179°; O5-C6-Si7-C8 -63°; C6-Si7-C8-C9 118°   0.3
5          C3-C4-O5-C6 -179°; C4-O5-C6-Si7 177°; O5-C6-Si7-C8 177°; C6-Si7-C8-C9 110°  0.3

## CC(=O)OCC#CCS(C)(=O)=O

conformer  shape                                                   energy above the lowest (kJ/mol)
1          C1-C2-O4-C5 173°; C2-O4-C5-C6 -69°; C7-C8-S9-C10 59°    0.0
2          C1-C2-O4-C5 179°; C2-O4-C5-C6 -70°; C7-C8-S9-C10 -55°   3.2
3          C1-C2-O4-C5 180°; C2-O4-C5-C6 179°; C7-C8-S9-C10 -56°   9.5
4          C1-C2-O4-C5 -180°; C2-O4-C5-C6 178°; C7-C8-S9-C10 -57°  10.0

## C=C[C@@H](CO)OC(=O)Cc1ccc(N)cc1

conformer  shape                                                                                                                      energy above the lowest (kJ/mol)
1          C1-C2-C3-C4 121°; C2-C3-C4-O5 59°; C3-C4-O5-H23 68°; C2-C3-O6-C7 160°; C3-O6-C7-O8 -12°                                    0.0
2          C1-C2-C3-C4 120°; C2-C3-C4-O5 58°; C3-C4-O5-H23 71°; C2-C3-O6-C7 159°; C3-O6-C7-O8 -10°                                    1.1
3          C1-C2-C3-C4 121°; C2-C3-C4-O5 59°; C3-C4-O5-H23 70°; C2-C3-O6-C7 158°; C3-O6-C7-O8 -11°                                    1.2
4          C1-C2-C3-C4 -114°; C2-C3-C4-O5 -150°; C3-C4-O5-H23 -42°; C2-C3-O6-C7 162°; C3-O6-C7-O8 9°; hydrogen bond O5-H···O8 1.90 Å  4.7
5          C1-C2-C3-C4 111°; C2-C3-C4-O5 172°; C3-C4-O5-H23 35°; C2-C3-O6-C7 149°; C3-O6-C7-O8 3°; hydrogen bond O5-H···O8 2.13 Å     5.3